# Enthalpies of isomers, calculated (isolated molecules, 298.15 K)

## C3H4F3NO3 (±0.5 kcal/mol)

isomer: enthalpy above the lowest of these (kcal/mol)
O=[N+]([O-])COCC(F)(F)F: 83.8
O=C(O)CNOC(F)(F)F: 33.8
O=C(O)[C@H](NO)C(F)(F)F: 38.0
N[C@H](OC(F)(F)F)C(=O)O: 0.0
O=[N+]([O-])CCOC(F)(F)F: 73.8

## C8H7BrN4O2S2 (±0.7 kcal/mol)

CNc1nsnc1S(=O)(=O)c1ccc(Br)cn1: 0.0
Nc1cccc(Br)c1S(=O)(=O)Nc1nncs1: 0.4

## C7H8BrNO (±0.5 kcal/mol)

Cc1cc(Br)cc(CO)n1: 0.0
CCOc1cc(Br)ccn1: 3.8

## C5H9FO (±0.3 kcal/mol)

C=C(C)COCF: 23.6
FC1CCOCC1: 9.0
CC(=O)C[C@H](C)F: 0.0
C=CCOCCF: 34.3
C[C@H](F)C[C@@H]1CO1: 28.8
FCOCC1CC1: 32.4
C=C[C@H](F)CCO: 21.7
C=CCC[C@H](O)F: 12.6

## C10H16N2OSSi (±0.7 kcal/mol)

Cc1csnc1/C=N/[C@H]1O[C@@H]1[Si](C)(C)C: 26.1
C[Si](C)(C)NC(=S)NOc1ccccc1: 0.0

## C10H15F (±0.2 kcal/mol)

C=CC[C@H](C=C)C[C@@H](F)C=C: 0.0
C=CC[C@H](C=C)C[C@H](F)C=C: 0.3

## C10H10N2O2 (±0.6 kcal/mol)

NC=C=CCc1ccc([N+](=O)[O-])cc1: 119.6
COC(=O)c1cccc2cc(N)[nH]c12: 4.0
CC(=O)Oc1c[nH]c2cc(N)ccc12: 12.2
CCc1cc2cccc([N+](=O)[O-])c2[nH]1: 69.4
O=C[C@H]1C[C@H]1NC(=O)c1cccnc1: 40.4
CCc1ccccc1Oc1nnco1: 49.1
Cc1ccc(N(CC#N)C(=O)O)cc1: 12.3
NC(=O)c1cccc2cc(CO)[nH]c12: 0.0

## C11H17N5O (±0.3 kcal/mol)

N[C@H]1C[C@H]2CC[C@H](/C=N\c3ncon3)C[C@@H]2N1: 2.7
N[C@H]1C[C@H]2CC[C@H](/C=N/c3ncon3)C[C@@H]2N1: 0.0
N[C@H]1C[C@H]2CC[C@@H](/C=N/c3ncon3)C[C@H]2N1: 2.0
N[C@H]1C[C@H]2CC[C@@H](/C=N\c3ncon3)C[C@H]2N1: 4.9